## Isomers of C16H22N4OS2, computed (gas phase, 298.15 K, from a machine-learned potential, ±0.3 kcal/mol)

| isomer | enthalpy above the lowest of these (kcal/mol) |
| --- | --- |
| C=CCN(C)[C@@]1(/C=N\O)CCNc2ncc3c(c2C1)SCSC3 | 3.8 |
| C=CCN(C)[C@@]1(/C=N/O)CCNc2ncc3c(c2C1)SCSC3 | 0.0 |